Calculated forces (±9 meV/Å), one bond to hydrogen stretched or pressed. Atoms in the order of the SMILES, hydrogens last

molecule,bond,relaxed length (Å),length (Å),"force on H, away from its neighbour (meV/Å)",energy above the relaxed shape (meV)
Br[C@H]1CC[C@@H]1c1ccco1,C9–H19,1.074,1.394,-5053,1087
CC(=O)NC/C=C\N,C1–H10,1.088,1.196,-2666,160
ClC=C=CCOc1ccccc1,C4–H14,1.083,1.301,-4073,541
C=C[C@H](C#CC)OC/C=C/B(O)O,C10–H24,1.089,1.307,-3949,528
C=C/C=C(/CC(C)=O)C(=O)COC,C5–H18,1.089,1.306,-3948,527
N#CC[C@H](CCl)C(=O)O,C4–H12,1.094,1.203,-2559,155
CC(C)(C)/C=N\C(=O)CO,C3–H15,1.089,1.307,-3957,529
C=C(/C=C/c1ccco1)CF,C1–H13,1.079,1.403,-4922,1070